Reaction enthalpies from bond strengths (computed, isolated molecules, 298.15 K, bond dissociation enthalpies in kJ/mol, from a machine-learned potential, ±1.8 kJ/mol)

CNS(C)(=O)=O + O → CNS(=O)(=O)CO + [H][H]: ΔH 91.7 kJ/mol
  broken: C-H in CNS(C)(=O)=O 435.2, O-H in O 496.4
  formed: C-O in CNS(=O)(=O)CO 404.5, H-H in [H][H] 435.4